## Reaction energies (calculated, gas phase, 298.15 K, machine-learned potential, ±0.03 eV)

reaction: type; reaction enthalpy (eV); ΔG (eV)
COCNC(=O)CN + O → COCN + NCC(=O)O: hydrolysis of the C(=O)-N bond; 0.244; 0.164
COCNC(=O)CN + ClCl → COCNC(=O)C(N)Cl + Cl: chlorination of a saturated carbon; -1.347; -1.318
COCNC(=O)CN + ClCl → COC(Cl)NC(=O)CN + Cl: chlorination of a saturated carbon; -1.392; -1.373
COCNC(=O)CN + C → CN + COCNC(C)=O: exchange of groups with methane; 0.269; 0.151
COCNC(=O)CN + C → CCN + COCNC=O: exchange of groups with methane; 0.527; 0.422
Nc1nccc(S)n1 + O[N+](=O)[O-] → Nc1ncc([N+](=O)[O-])c(S)n1 + O: nitration of the aromatic ring with nitric acid; -1.198; -1.146
Nc1nccc(S)n1 + ClCl → Nc1nc(S)cc(Cl)n1 + Cl: chlorination of the aromatic ring; -1.344; -1.327
Nc1nccc(S)n1 + O[N+](=O)[O-] → Nc1nc(S)cc([N+](=O)[O-])n1 + O: nitration of the aromatic ring with nitric acid; -1.188; -1.137
Nc1nccc(S)n1 + ClCl → Nc1ncc(Cl)c(S)n1 + Cl: chlorination of the aromatic ring; -1.177; -1.151
NCCC=NCC=O + O → NCCC=NCC(O)O: hydration of the carbonyl group; -0.440; 0.090
NCCC=NCC=O + ClCl → NC(Cl)CC=NCC=O + Cl: chlorination of a saturated carbon; -1.475; -1.463
NCCC=NCC=O + [H][H] → NCCC=NCCO: hydrogenation of the C=O bond; -0.827; -0.430
NCCC=NCC=O + [H][H] → NCCCNCC=O: hydrogenation of the C=N bond; -0.884; -0.478
NCCC=NCC=O + C → C=O + CCN=CCCN: exchange of groups with methane; 0.371; 0.331
NCCC=NCC=O + NO → NCCC=NCC=NO + O: oxime formation; -0.530; -0.472
NCCC=NCC=O + C#N → N#CC(O)CN=CCCN: addition of hydrogen cyanide to the carbonyl group; -0.688; -0.195
NCCC=NCC=O + CO → COC(O)CN=CCCN: addition of methanol to the carbonyl group; -0.472; 0.131